# Computed tautomers (isolated molecules, 298.15 K, ±1.5 kJ/mol)

tautomer A: tautomer B, ΔH (A to B) (kJ/mol), ΔG (A to B) (kJ/mol)
- C=COC(O)=CC1CO1: C=COC(=O)CC1CO1, -85.0, -87.1
- C=COC(O)=CCC: C=COC(=O)CCC, -106.4, -104.9
- C=COC(O)=CCN: C=COC(=O)CCN, -90.2, -91.1
- C=COC(O)=CCO: C=COC(=O)CCO, -103.9, -103.4
- C=COC(O)=CCl: C=COC(=O)CCl, -94.7, -96.7
- C=COC(O)C=N: C=COC(=O)CN, -84.9, -86.8
- C=COC(O)=CN: C=COC(=O)CN, -103.6, -106.5
- C=COC(O)=COC: C=COC(=O)COC, -101.6, -101.7
- C=COC(O)=CS: C=COC(=O)CS, -89.1, -92.0
- C=COC(O)C=S: C=COC(=O)CS, -105.9, -110.5